Computed proton affinities (gas phase, 298.15 K, ±2 kJ/mol):

FCC(=S)OCOC(F)(F)F:

ion formed,atom,proton affinity (kJ/mol)
FCC(=[SH+])OCOC(F)(F)F,S,804
FCC(=S)[OH+]COC(F)(F)F,O,714

C#Cc1cnc(S)nc1:

ion formed,atom,proton affinity (kJ/mol)
C#Cc1cnc(S)[nH+]c1,N,885
C#Cc1cnc([SH2+])nc1,S,763

CC(=O)CCCCC=O:

ion formed,atom,proton affinity (kJ/mol)
CC(=[OH+])CCCCC=O,O,903

O=C(O)N1CCN(Cc2ccccc2)CC1:

ion formed,atom,proton affinity (kJ/mol)
O=C(O)N1CC[NH+](Cc2ccccc2)CC1,N,954
OC(=[OH+])N1CCN(Cc2ccccc2)CC1,O,874

NCc1cccc(C(=O)C[N+](=O)[O-])c1:

ion formed,atom,proton affinity (kJ/mol)
[NH3+]Cc1cccc(C(=O)C[N+](=O)[O-])c1,N,922
NCc1cccc(C(=[OH+])C[N+](=O)[O-])c1,O,856

COc1ccc(C2C=C2)cc1:

ion formed,atom,proton affinity (kJ/mol)
C[OH+]c1ccc(C2C=C2)cc1,O,802